Computed positions (Å), relaxed positions (Å), forces (kcal/mol/Å, ±0.2) and work on the way back, half of force times distance (kcal/mol), distorted molecules. Atoms in the order of the SMILES, hydrogens last

C#CC[C@H]1CC[C@@H](CC)C1:

atom	x (Å)	y (Å)	z (Å)	x0 (Å)	y0 (Å)	z0 (Å)	Fx (kcal/mol/Å)	Fy (kcal/mol/Å)	Fz (kcal/mol/Å)	work (kcal/mol)
C1	-2.450	-1.130	-2.466	-2.499	-1.135	-2.504	-13.0	-22.9	-29.4	0.9
C2	-2.499	-0.121	-1.783	-2.441	-0.167	-1.786	17.0	-76.9	-43.7	2.3
C3	-2.266	0.950	-0.939	-2.346	0.993	-0.900	-100.5	83.1	57.0	6.9
C4	-1.268	0.888	0.156	-1.275	0.833	0.181	-19.4	-69.9	27.4	2.3
C5	-1.484	-0.317	1.147	-1.503	-0.377	1.119	-20.5	-57.7	-2.8	2.0
C6	-0.081	-1.067	1.357	-0.120	-1.029	1.306	-51.9	96.8	-265.8	9.6
C7	0.905	0.041	0.775	0.894	0.004	0.806	-8.0	-21.1	33.6	1.0
C8	2.263	-0.582	0.372	2.246	-0.593	0.451	-5.2	50.3	129.8	4.9
C9	3.271	0.435	0.031	3.260	0.442	-0.021	9.4	25.8	-71.4	1.9
C10	0.060	0.656	-0.345	0.144	0.648	-0.359	99.2	34.3	-16.9	4.1
H11	-2.545	-1.989	-3.205	-2.558	-1.980	-3.143	4.8	41.1	37.9	1.3
H12	-3.330	1.210	-0.439	-3.319	1.154	-0.431	44.4	-16.3	-16.4	0.6
H13	-2.198	1.857	-1.513	-2.135	1.879	-1.502	15.4	10.3	-10.5	0.5
H14	-1.287	1.694	0.798	-1.292	1.748	0.778	-5.9	52.9	17.3	1.3
H15	-1.996	-0.089	2.127	-1.925	-0.049	2.068	14.5	3.6	-25.3	1.3
H16	-2.136	-1.107	0.638	-2.209	-1.078	0.675	11.1	27.4	16.0	0.3
H17	-0.056	-1.895	0.580	-0.042	-1.921	0.679	1.2	12.4	32.6	1.5
H18	0.068	-1.288	2.231	0.069	-1.337	2.334	41.2	-64.2	211.0	12.5
H19	1.052	0.777	1.642	1.039	0.764	1.583	-0.6	-14.6	-30.2	1.0
H20	2.128	-1.333	-0.270	2.099	-1.348	-0.327	-9.8	-62.5	-67.2	2.5
H21	2.630	-1.058	1.337	2.642	-1.119	1.323	-9.8	3.1	-22.2	0.0
H22	4.253	0.040	-0.206	4.227	-0.014	-0.223	4.4	-9.0	4.1	0.2
H23	2.949	0.877	-0.983	2.925	0.932	-0.935	11.7	1.5	36.2	0.8
H24	3.423	1.195	0.789	3.405	1.214	0.735	-7.9	3.9	-0.9	0.1
H25	0.087	0.007	-1.207	0.132	-0.050	-1.202	-3.9	-11.7	-6.2	0.2
H26	0.588	1.602	-0.696	0.583	1.585	-0.703	-17.8	-19.6	6.0	0.2

Sum of the work: 60.3 kcal/mol. Energy above the relaxed shape: 57.1 kcal/mol

O=CC/C=C/OS(=O)(=O)O:

atom	x (Å)	y (Å)	z (Å)	x0 (Å)	y0 (Å)	z0 (Å)	Fx (kcal/mol/Å)	Fy (kcal/mol/Å)	Fz (kcal/mol/Å)	work (kcal/mol)
O1	1.167	-1.503	-0.406	1.266	-1.537	-0.432	94.0	30.2	66.3	3.3
C2	0.341	-1.855	-1.139	0.360	-1.872	-1.162	-23.0	-132.7	-61.6	1.6
C3	-0.806	-1.122	-1.399	-0.839	-1.001	-1.468	-43.7	148.6	-114.8	13.7
C4	-0.642	0.285	-0.883	-0.617	0.356	-0.898	69.2	25.1	-62.4	2.2
C5	-1.068	0.780	0.204	-1.052	0.689	0.308	-89.1	-56.9	145.5	9.4
O6	-0.619	1.818	1.016	-0.556	1.838	0.922	1.8	41.6	-50.4	2.8
S7	0.660	1.525	1.835	0.681	1.506	1.881	87.7	24.7	118.1	3.4
O8	0.279	0.410	2.748	0.292	0.438	2.729	31.2	52.4	-62.3	1.5
O9	1.182	2.810	2.500	1.120	2.750	2.368	-52.6	-109.2	-75.4	9.9
O10	1.839	1.068	0.712	1.755	0.994	0.872	-71.6	-49.2	29.8	7.2
H11	0.345	-2.943	-1.596	0.376	-2.864	-1.635	6.6	38.0	13.3	1.3
H12	-1.692	-1.492	-1.122	-1.711	-1.496	-1.031	-71.4	-47.5	40.9	2.6
H13	-1.131	-0.906	-2.552	-0.992	-0.999	-2.549	34.2	-26.7	47.8	3.7
H14	0.130	0.979	-1.280	0.084	1.015	-1.393	-5.7	-23.1	-14.5	0.5
H15	-1.736	0.148	0.904	-1.721	0.100	0.921	15.3	22.5	-32.7	-0.7
H16	1.582	0.055	0.467	1.554	0.084	0.569	17.0	62.2	12.6	1.3

Sum of the work: 63.9 kcal/mol. Energy above the relaxed shape: 67.3 kcal/mol

O=C(O)C/C(=N\O)[C@H]1CO1:

atom	x (Å)	y (Å)	z (Å)	x0 (Å)	y0 (Å)	z0 (Å)	Fx (kcal/mol/Å)	Fy (kcal/mol/Å)	Fz (kcal/mol/Å)	work (kcal/mol)
O1	0.816	-1.838	0.701	0.836	-1.771	0.790	-69.8	15.3	10.9	0.3
C2	-0.400	-1.487	0.872	-0.318	-1.452	0.901	234.2	32.9	-86.0	8.9
O3	-1.197	-2.108	1.519	-1.221	-2.185	1.578	-93.5	-169.6	147.3	12.0
C4	-0.911	-0.290	0.261	-0.953	-0.239	0.272	-34.9	47.7	-20.5	1.8
C5	0.085	0.843	0.001	0.030	0.873	0.080	4.8	64.1	156.2	7.0
N6	0.489	1.737	0.943	0.433	1.635	1.023	-53.9	-98.9	1.6	6.6
O7	-0.050	1.147	2.293	-0.119	1.248	2.248	66.7	121.1	6.9	3.7
C8	0.731	1.151	-1.179	0.603	1.155	-1.254	-38.9	-72.0	-101.5	6.2
C9	0.879	-0.041	-2.115	0.937	0.061	-2.165	95.7	342.9	-100.5	22.8
O10	-0.253	0.898	-2.271	-0.238	0.850	-2.371	44.5	-23.6	-11.9	1.5
H11	-0.740	-2.986	2.016	-0.746	-2.955	1.915	-32.5	80.1	-51.6	3.9
H12	-1.231	-0.546	-0.747	-1.353	-0.537	-0.698	-10.0	-5.2	-1.3	0.6
H13	-1.843	-0.064	0.874	-1.780	0.093	0.892	29.9	17.0	-23.3	2.1
H14	0.410	1.998	2.840	0.260	1.886	2.857	-48.9	-86.0	-38.8	8.2
H15	1.302	2.005	-1.371	1.149	2.086	-1.325	18.8	22.9	8.3	-0.3
H16	0.728	-0.867	-1.846	0.762	-0.959	-1.850	-59.7	-275.5	91.6	11.5
H17	1.842	0.147	-2.749	1.722	0.211	-2.895	-52.7	-13.0	12.4	1.8

Sum of the work: 98.5 kcal/mol. Energy above the relaxed shape: 94.0 kcal/mol

O=C(/C=C(\O)CO)CC1CC1:

atom	x (Å)	y (Å)	z (Å)	x0 (Å)	y0 (Å)	z0 (Å)	Fx (kcal/mol/Å)	Fy (kcal/mol/Å)	Fz (kcal/mol/Å)	work (kcal/mol)
O1	-0.171	1.273	-1.486	-0.179	1.265	-1.448	3.4	-11.4	4.8	0.1
C2	0.404	0.486	-0.708	0.400	0.479	-0.686	-2.4	7.3	8.3	0.1
C3	0.093	-0.932	-0.667	0.106	-0.939	-0.695	-14.4	31.1	-34.3	0.3
C4	-0.812	-1.419	-1.551	-0.842	-1.436	-1.529	-22.3	-37.6	7.7	0.7
O5	-1.503	-0.682	-2.399	-1.528	-0.679	-2.375	8.1	10.5	2.1	-0.1
C6	-1.265	-2.903	-1.608	-1.259	-2.875	-1.580	-7.6	50.5	26.3	1.1
O7	-1.308	-3.348	-2.893	-1.315	-3.357	-2.904	-8.5	-7.7	-48.3	0.3
C8	1.408	1.023	0.283	1.406	0.996	0.309	-10.7	-39.3	28.3	0.9
C9	0.819	1.004	1.735	0.807	1.019	1.697	1.8	39.4	-60.7	1.4
C10	-0.151	2.142	2.072	-0.158	2.117	2.039	3.6	-7.0	-30.9	0.6
C11	1.218	2.097	2.619	1.218	2.104	2.649	3.6	0.6	53.7	0.8
H12	0.637	-1.600	-0.088	0.643	-1.608	-0.042	18.7	-20.6	24.4	0.7
H13	-1.139	0.240	-2.240	-1.183	0.246	-2.249	-5.2	3.0	-6.8	0.2
H14	-0.543	-3.477	-1.066	-0.541	-3.488	-1.040	4.6	-11.8	8.4	0.2
H15	-2.272	-2.953	-1.126	-2.232	-2.963	-1.086	15.6	-0.1	-1.1	0.3
H16	-1.816	-2.723	-3.445	-1.811	-2.716	-3.420	9.3	-9.9	13.1	0.2
H17	2.285	0.351	0.274	2.299	0.368	0.293	-3.4	10.1	-1.7	0.0
H18	1.669	2.013	0.006	1.682	2.006	0.008	7.1	19.2	-4.6	0.0
H19	0.627	0.068	2.141	0.606	0.048	2.131	-7.2	-34.4	14.9	0.3
H20	-0.363	2.852	1.270	-0.361	2.845	1.270	1.4	-6.8	6.6	0.0
H21	-0.972	1.884	2.684	-0.995	1.879	2.677	-14.7	-1.3	13.8	0.1
H22	1.298	1.879	3.699	1.308	1.854	3.695	2.5	3.8	-17.5	0.0
H23	1.895	2.824	2.265	1.932	2.831	2.291	16.7	12.4	-6.8	0.3

Sum of the work: 8.5 kcal/mol. Energy above the relaxed shape: 8.5 kcal/mol

C=C(C)[C@H]1NC(=O)[C@H]1c1ccc(OC)cc1:

atom	x (Å)	y (Å)	z (Å)	x0 (Å)	y0 (Å)	z0 (Å)	Fx (kcal/mol/Å)	Fy (kcal/mol/Å)	Fz (kcal/mol/Å)	work (kcal/mol)
C1	0.210	2.863	-0.466	0.199	2.904	-0.464	71.5	26.8	-22.4	0.1
C2	-0.469	2.358	0.481	-0.415	2.345	0.578	4.2	-27.1	124.3	6.3
C3	0.219	2.270	1.889	0.255	2.132	1.901	-54.8	-102.8	-43.3	5.8
C4	-1.845	1.808	0.389	-1.830	1.864	0.512	1.2	126.5	130.6	11.6
N5	-2.540	2.156	-0.745	-2.546	2.088	-0.738	-33.4	-114.9	-61.7	3.8
C6	-2.726	0.635	-1.045	-2.765	0.772	-1.029	-118.5	74.1	-125.9	6.4
O7	-3.421	0.160	-2.027	-3.304	0.219	-1.950	88.2	31.0	113.8	10.5
C8	-2.065	0.387	0.256	-2.063	0.317	0.267	-17.6	-97.9	35.0	3.6
C9	-0.872	-0.478	0.193	-0.887	-0.594	0.144	-8.0	42.9	-150.7	1.3
C10	-0.581	-1.266	1.157	-0.527	-1.432	1.204	31.8	-135.4	145.7	15.5
C11	0.466	-2.202	1.082	0.582	-2.254	1.126	71.2	-50.0	15.4	5.8
C12	1.336	-2.286	-0.080	1.362	-2.262	-0.032	-147.6	101.3	57.9	0.7
O13	2.298	-3.062	0.072	2.428	-3.104	-0.022	144.9	-81.9	-62.6	14.1
C14	3.160	-3.124	-1.150	3.216	-3.152	-1.197	13.9	1.2	-58.4	1.7
C15	0.992	-1.408	-1.133	1.014	-1.444	-1.104	55.7	-35.5	-40.8	0.7
C16	-0.139	-0.653	-1.066	-0.105	-0.620	-1.005	12.8	-30.8	137.9	3.9
H17	1.285	3.054	-0.299	1.225	3.237	-0.388	-20.7	10.2	-11.2	2.1
H18	-0.319	3.089	-1.310	-0.303	3.030	-1.414	-10.7	7.6	-64.0	3.0
H19	0.243	1.128	2.012	0.304	1.067	2.134	-4.1	28.2	11.2	-0.3
H20	-0.312	2.641	2.728	-0.307	2.615	2.703	-13.9	15.3	10.7	-0.4
H21	1.227	2.460	1.916	1.266	2.530	1.898	51.0	29.5	-5.9	2.1
H22	-2.344	2.257	1.432	-2.382	2.219	1.387	16.4	-26.5	-50.8	1.3
H23	-2.829	2.983	-1.206	-2.856	2.929	-1.195	-0.9	15.1	-3.4	-0.4
H24	-2.749	-0.129	1.060	-2.791	-0.084	0.973	19.2	31.8	-37.3	1.9
H25	-1.192	-1.490	2.094	-1.131	-1.442	2.104	12.1	28.7	-29.0	0.9
H26	0.918	-2.984	1.998	0.861	-2.905	1.942	-45.3	58.6	-58.4	5.2
H27	3.623	-2.046	-1.448	3.670	-2.182	-1.407	-23.8	-58.0	27.2	3.9
H28	2.540	-3.443	-2.147	2.624	-3.469	-2.056	23.6	16.8	61.0	3.5
H29	4.011	-3.921	-1.115	3.994	-3.882	-1.004	-40.2	37.0	18.6	2.1
H30	1.692	-1.420	-2.067	1.590	-1.443	-2.015	-42.6	5.4	37.4	3.1
H31	-0.367	-0.134	-1.850	-0.374	-0.002	-1.851	-35.7	72.8	-100.7	5.0

Sum of the work: 124.9 kcal/mol. Energy above the relaxed shape: 129.9 kcal/mol